Tautomeric equilibria, computed (isolated molecules, 298.15 K, from a machine-learned potential, ±0.02 eV)

tautomer A         tautomer B         ΔH (A to B) (eV)  ΔG (A to B) (eV)
C=CCOC(C=C)C(=O)O  C=CCOC(C=C)=C(O)O  0.741             0.736